Dissociation curves of bromomethane (CBr) and methylphosphine (CP), Br···P, computed (gas phase, molecules kept rigid in the shapes that they have in contact, zero with the same shapes far apart, machine-learned potential, ±0.1 kcal/mol)

| distance (Å) | interaction energy (kcal/mol) |
| --- | --- |
| 3.39 | -1.7 |
| 3.59 | -2.6 |
| 3.79 | -2.9 |
| 3.99 | -2.7 |
| 4.19 | -2.4 |
| 4.49 | -1.9 |
| 4.79 | -1.5 |
| 5.29 | -0.9 |
| 5.79 | -0.6 |
| 6.79 | -0.3 |
| 7.79 | -0.1 |
| 9.79 | -0.1 |